# Reaction energies (calculated, gas phase, 298.15 K, from a machine-learned potential, ±3 kJ/mol)

reaction	type	ΔH (kJ/mol)	Gibbs energy of reaction (kJ/mol)	log10 K
CC(C)(C)CCC=O + C ⇌ C=O + CCCC(C)(C)C	exchange of groups with methane	47	41	-7.2
CC(C)(C)CCC=O + ClCl ⇌ CC(C)(C)CC(Cl)C=O + Cl	chlorination of a saturated carbon	-114	-111	19.4
CC(C)(C)CCC=O + OO ⇌ CC(C)(C)CCC(=O)O + O	oxidation of the C(=O)-H group with hydrogen peroxide	-371	-366	64.1
CC(C)(C)CCC=O + [H][H] ⇌ CC(C)(C)CCCO	hydrogenation of the C=O bond	-67	-31	5.4
CC#CCC(=N)OCC(F)(F)F + C ⇌ C#CCC(=N)OCC(F)(F)F + CC	exchange of groups with methane	31	31	-5.5
CC#CCC(=N)OCC(F)(F)F + ClCl ⇌ N=C(CC#CCCl)OCC(F)(F)F + Cl	chlorination of a saturated carbon	-99	-94	16.4
CC#CCC(=N)OCC(F)(F)F + C ⇌ CC#CCC(=N)OCC + FC(F)F	exchange of groups with methane	21	14	-2.4
CC#CCC(=N)OCC(F)(F)F + [H][H] ⇌ CC=CCC(=N)OCC(F)(F)F	hydrogenation of the C#C bond to C=C	-163	-122	21.4
O=Cc1ccccc1Cl + O ⇌ OC(O)c1ccccc1Cl	hydration of the carbonyl group	-17	30	-5.3
O=Cc1ccccc1Cl + C#N ⇌ N#CC(O)c1ccccc1Cl	addition of hydrogen cyanide to the carbonyl group	-42	6	-1.0
O=Cc1ccccc1Cl + ClCl ⇌ O=Cc1ccc(Cl)cc1Cl + Cl	chlorination of the aromatic ring	-119	-117	20.6
O=Cc1ccccc1Cl + CO ⇌ COC(O)c1ccccc1Cl	addition of methanol to the carbonyl group	-38	16	-2.7
CC(C)CNC(=O)c1cccc(Br)c1 + Cl ⇌ CC(C)CNC(=O)c1cccc(Cl)c1 + Br	exchange of bromine for chlorine	5	4	-0.7
CC(C)CNC(=O)c1cccc(Br)c1 + ClCl ⇌ CC(C)(Cl)CNC(=O)c1cccc(Br)c1 + Cl	chlorination of a saturated carbon	-145	-139	24.4
CC(C)CNC(=O)c1cccc(Br)c1 + O[N+](=O)[O-] ⇌ CC(C)CNC(=O)c1cc(Br)cc([N+](=O)[O-])c1 + O	nitration of the aromatic ring with nitric acid	-120	-113	19.8
CC(C)CNC(=O)c1cccc(Br)c1 + ClCl ⇌ CC(C)CNC(=O)c1cccc(Br)c1Cl + Cl	chlorination of the aromatic ring	-104	-100	17.5
O=[N+]([O-])C1CCC(c2ccc(F)cc2)CC1 + O[N+](=O)[O-] ⇌ O=[N+]([O-])c1cc(F)ccc1C1CCC([N+](=O)[O-])CC1 + O	nitration of the aromatic ring with nitric acid	-105	-97	17.0
O=[N+]([O-])C1CCC(c2ccc(F)cc2)CC1 + O[N+](=O)[O-] ⇌ O=[N+]([O-])c1cc(C2CCC([N+](=O)[O-])CC2)ccc1F + O	nitration of the aromatic ring with nitric acid	-97	-91	15.9
O=[N+]([O-])C1CCC(c2ccc(F)cc2)CC1 + ClCl ⇌ O=[N+]([O-])C1(Cl)CCC(c2ccc(F)cc2)CC1 + Cl	chlorination of a saturated carbon	-114	-109	19.1
O=[N+]([O-])C1CCC(c2ccc(F)cc2)CC1 + 3 [H][H] ⇌ NC1CCC(c2ccc(F)cc2)CC1 + 2 O	reduction of the nitro group with hydrogen	-430	-416	73.0
COc1cnc(OC(C)=O)cn1 + O[N+](=O)[O-] ⇌ COc1ncc(OC(C)=O)nc1[N+](=O)[O-] + O	nitration of the aromatic ring with nitric acid	-94	-89	15.6
COc1cnc(OC(C)=O)cn1 + ClCl ⇌ COc1cnc(OC(C)=O)c(Cl)n1 + Cl	chlorination of the aromatic ring	-123	-120	21.1
COc1cnc(OC(C)=O)cn1 + ClCl ⇌ COc1cnc(OC(=O)CCl)cn1 + Cl	chlorination of a saturated carbon	-94	-90	15.8
COc1cnc(OC(C)=O)cn1 + ClCl ⇌ COc1ncc(OC(C)=O)nc1Cl + Cl	chlorination of the aromatic ring	-119	-116	20.3